Electron affinities of radicals (calculated, gas phase, 298.15 K, from a machine-learned potential, ±2 kJ/mol)

{"radical": "O=C([CH]CCl)CB(O)O", "anion": "O=C([CH-]CCl)CB(O)O", "electron_affinity_kj_per_mol": 269.7}
{"radical": "O=C([CH]B(O)O)CCCl", "anion": "O=C([CH-]B(O)O)CCCl", "electron_affinity_kj_per_mol": 282.3}
{"radical": "[O]B(O)CC(=O)CCCl", "anion": "O=C(CCCl)CB([O-])O", "electron_affinity_kj_per_mol": 357.2}
{"radical": "CC#CC(C)=C[CH]C(=O)O", "anion": "CC#CC(C)=C[CH-]C(=O)O", "electron_affinity_kj_per_mol": 177.8}
{"radical": "CC#CC(C)=CCC([O])=O", "anion": "CC#CC(C)=CCC(=O)[O-]", "electron_affinity_kj_per_mol": 333.7}
{"radical": "[CH2]C(=O)c1ccc2cc(C(F)F)cnc2c1CCO", "anion": "[CH2-]C(=O)c1ccc2cc(C(F)F)cnc2c1CCO", "electron_affinity_kj_per_mol": 280.5}
{"radical": "[NH]C1CC([N+](=O)[O-])CCC1CO", "anion": "[NH-]C1CC([N+](=O)[O-])CCC1CO", "electron_affinity_kj_per_mol": 207.6}
{"radical": "NC1CC([N+](=O)[O-])CCC1C[O]", "anion": "NC1CC([N+](=O)[O-])CCC1C[O-]", "electron_affinity_kj_per_mol": 251.7}